## Conformers, computed (gas phase, atoms numbered as in the SMILES, hydrogens last, machine-learned potential, ±0.4 kJ/mol)

### OC[C@H]1C[C@@H](F)CO1

| conformer | shape | relative energy (kJ/mol) |
| --- | --- | --- |
| 1 | H9-O1-C2-C3 53°; O1-C2-C3-C4 -174° | 0.0 |
| 2 | H9-O1-C2-C3 55°; O1-C2-C3-C4 -178° | 0.4 |
| 3 | H9-O1-C2-C3 -55°; O1-C2-C3-C4 -59° | 6.0 |
| 4 | H9-O1-C2-C3 -178°; O1-C2-C3-C4 70° | 6.6 |
| 5 | H9-O1-C2-C3 -90°; O1-C2-C3-C4 66° | 10.0 |

### CN[C@]1(O)O[C@@H](NC(C)=O)CC[C@H]1NO

| conformer | shape | relative energy (kJ/mol) |
| --- | --- | --- |
| 1 | C1-N2-C3-O4 57°; N2-C3-O4-H20 82°; O5-C6-N7-C8 -151°; C6-N7-C8-C9 178°; C12-C13-N14-O15 -64°; N2 on C3 equatorial; O4 on C3 axial; N7 on C6 axial; N14 on C13 equatorial; hydrogen bond N7-H···O4 2.07 Å | 0.0 |
| 2 | C1-N2-C3-O4 58°; N2-C3-O4-H20 157°; O5-C6-N7-C8 -158°; C6-N7-C8-C9 176°; C12-C13-N14-O15 -64°; N2 on C3 axial; O4 on C3 equatorial; N7 on C6 equatorial; N14 on C13 axial | 10.9 |
| 3 | C1-N2-C3-O4 166°; N2-C3-O4-H20 78°; O5-C6-N7-C8 -146°; C6-N7-C8-C9 177°; C12-C13-N14-O15 -157°; hydrogen bond O15-H···N2 2.05 Å | 17.0 |
| 4 | C1-N2-C3-O4 -52°; N2-C3-O4-H20 -65°; O5-C6-N7-C8 -78°; C6-N7-C8-C9 170°; C12-C13-N14-O15 69°; N2 on C3 axial; O4 on C3 equatorial; N7 on C6 equatorial; N14 on C13 axial; hydrogen bond O15-H···O5 2.18 Å | 18.3 |
| 5 | C1-N2-C3-O4 59°; N2-C3-O4-H20 162°; O5-C6-N7-C8 60°; C6-N7-C8-C9 -170°; C12-C13-N14-O15 -61°; N2 on C3 axial; O4 on C3 equatorial; N7 on C6 equatorial; N14 on C13 axial | 23.7 |